Interaction energies (calculated, gas phase, molecules kept rigid in the shapes that they have in contact, zero with the same shapes far apart, from a machine-learned potential, ±0.1 kcal/mol)

CC[C@@H](N)O and Fc1ccccc1, O···C:

| distance (Å) | energy (kcal/mol) |
| --- | --- |
| 2.88 | -1.5 |
| 3.08 | -3.5 |
| 3.28 | -3.9 |
| 3.48 | -3.7 |
| 3.68 | -3.2 |
| 3.98 | -2.4 |
| 4.28 | -1.8 |
| 4.78 | -1.1 |
| 5.28 | -0.6 |
| 6.28 | -0.3 |
| 7.28 | -0.1 |
| 9.28 | 0.0 |

C/C=C/N and Oc1ccccc1, N···H:

| distance (Å) | energy (kcal/mol) |
| --- | --- |
| 1.51 | -3.5 |
| 1.71 | -8.3 |
| 1.91 | -9.3 |
| 2.11 | -8.8 |
| 2.31 | -7.7 |
| 2.61 | -5.9 |
| 2.91 | -4.4 |
| 3.41 | -2.7 |
| 3.91 | -1.7 |
| 4.91 | -0.7 |
| 5.91 | -0.4 |
| 7.91 | -0.1 |

N[C@@H]1C=COC1 and O, N···H:

| distance (Å) | energy (kcal/mol) |
| --- | --- |
| 1.55 | -2.8 |
| 1.75 | -6.9 |
| 1.95 | -7.8 |
| 2.15 | -7.3 |
| 2.35 | -6.4 |
| 2.65 | -4.8 |
| 2.95 | -3.5 |
| 3.45 | -2.1 |
| 3.95 | -1.2 |
| 4.95 | -0.5 |
| 5.95 | -0.2 |
| 7.95 | -0.1 |

ON1C=CCC1 and C=C, H···C:

| distance (Å) | energy (kcal/mol) |
| --- | --- |
| 2.02 | -1.5 |
| 2.22 | -3.3 |
| 2.42 | -3.7 |
| 2.62 | -3.5 |
| 2.82 | -3.1 |
| 3.12 | -2.3 |
| 3.42 | -1.7 |
| 3.92 | -0.9 |
| 4.42 | -0.5 |
| 5.42 | -0.2 |
| 6.42 | -0.1 |
| 8.42 | 0.0 |

N#CC/C=C/S and CNC(C)=O, S···O:

| distance (Å) | energy (kcal/mol) |
| --- | --- |
| 2.98 | -7.9 |
| 3.18 | -10.8 |
| 3.38 | -11.5 |
| 3.58 | -11.1 |
| 3.78 | -10.1 |
| 4.08 | -8.5 |
| 4.38 | -6.9 |
| 4.88 | -4.9 |
| 5.38 | -3.5 |
| 6.38 | -1.9 |
| 7.38 | -1.1 |
| 9.38 | -0.4 |

O=N[C@@H](O)C[SiH3] and N#Cc1ccccc1, Si···N:

| distance (Å) | energy (kcal/mol) |
| --- | --- |
| 3.27 | -3.7 |
| 3.47 | -5.0 |
| 3.67 | -5.4 |
| 3.87 | -5.2 |
| 4.07 | -4.7 |
| 4.37 | -3.9 |
| 4.67 | -3.1 |
| 5.17 | -2.0 |
| 5.67 | -1.3 |
| 6.67 | -0.7 |
| 7.67 | -0.4 |
| 9.67 | -0.1 |